One bond to hydrogen stretched or pressed, calculated positions (Å) and forces (eV/Å, ±0.009). Atoms in the order of the SMILES, hydrogens last

molecule                       bond     relaxed length (Å)  length (Å)  force on H, away from its neighbour (eV/Å)  energy above the relaxed shape (eV)
N#CCN[C@H](C(=O)O)c1ccc(F)cc1  O8–H20   0.966               0.889       5.036                                       0.177
CC[C@H](C#N)Cc1ccccc1          C12–H25  1.082               1.190       -2.758                                      0.165
COC(CO)(OC)c1cccs1             O5–H18   0.961               1.057       -3.496                                      0.189

N#CCN[C@H](C(=O)O)c1ccc(F)cc1:

atom x y z Fx Fy Fz
N1 -2.215 3.392 -0.359 -0.029 0.019 -0.020
C2 -1.350 2.964 0.278 0.033 -0.027 0.023
C3 -0.286 2.323 1.082 0.012 0.008 -0.007
N4 -0.641 1.012 1.581 0.014 0.017 0.002
C5 -1.023 0.077 0.539 0.000 0.002 0.036
C6 -1.742 -1.083 1.202 0.082 0.150 -0.008
O7 -2.103 -1.097 2.349 0.002 -0.038 -0.078
O8 -1.973 -2.082 0.339 2.485 3.475 -2.354
C9 0.179 -0.369 -0.261 0.010 -0.002 -0.016
C10 0.156 -0.342 -1.651 0.000 0.001 0.010
C11 1.257 -0.765 -2.389 -0.016 0.000 -0.006
C12 2.372 -1.211 -1.706 0.013 -0.007 -0.025
F13 3.440 -1.620 -2.407 -0.007 0.004 0.007
C14 2.431 -1.245 -0.323 -0.029 0.017 0.039
C15 1.324 -0.816 0.398 0.031 -0.019 -0.039
H16 0.602 2.241 0.454 -0.011 0.005 0.007
H17 -0.040 2.972 1.919 -0.004 -0.009 -0.005
H18 -1.367 1.056 2.284 -0.008 -0.004 0.003
H19 -1.757 0.502 -0.163 -0.010 0.001 -0.010
H20 -2.426 -2.703 0.785 -2.571 -3.595 2.417
H21 -0.728 0.013 -2.165 -0.001 -0.003 -0.004
H22 1.258 -0.748 -3.468 0.002 0.001 0.003
H23 3.326 -1.598 0.166 0.004 0.000 0.003
H24 1.347 -0.818 1.479 -0.001 0.001 0.022

CC[C@H](C#N)Cc1ccccc1:

atom x y z Fx Fy Fz
C1 1.449 -1.853 2.180 0.026 -0.007 -0.005
C2 1.194 -1.253 0.807 -0.005 0.009 0.006
C3 -0.196 -1.589 0.259 -0.003 -0.018 0.009
C4 -0.343 -3.042 0.108 0.000 -0.017 -0.008
N5 -0.441 -4.186 -0.032 0.003 0.029 0.006
C6 -0.488 -0.902 -1.089 -0.007 0.005 -0.004
C7 -0.552 0.595 -0.953 0.133 -0.109 -0.088
C8 -1.649 1.195 -0.335 -0.033 0.049 0.019
C9 -1.710 2.574 -0.176 0.024 0.005 -0.004
C10 -0.669 3.374 -0.635 -0.032 0.019 0.021
C11 0.428 2.788 -1.256 0.107 -0.051 -0.069
C12 0.484 1.406 -1.413 1.985 -1.038 -1.117
H13 2.445 -1.594 2.535 -0.013 0.001 0.001
H14 1.373 -2.940 2.156 -0.004 0.010 0.000
H15 0.727 -1.480 2.906 -0.006 -0.002 0.007
H16 1.278 -0.166 0.849 -0.004 -0.011 0.000
H17 1.941 -1.605 0.094 0.006 -0.001 -0.007
H18 -0.948 -1.266 0.984 0.006 -0.002 -0.001
H19 -1.435 -1.280 -1.477 -0.009 -0.001 0.003
H20 0.288 -1.184 -1.802 -0.009 0.013 0.012
H21 -2.468 0.578 0.016 0.017 0.000 -0.009
H22 -2.569 3.025 0.302 -0.005 -0.007 -0.001
H23 -0.715 4.448 -0.514 0.008 -0.037 -0.009
H24 1.238 3.403 -1.620 -0.002 0.008 0.005
H25 1.424 0.907 -1.946 -2.180 1.152 1.236

COC(CO)(OC)c1cccs1:

atom x y z Fx Fy Fz
C1 -1.956 1.211 -0.907 0.027 0.000 0.017
O2 -0.664 1.591 -0.450 -0.030 -0.007 -0.008
C3 0.037 0.576 0.227 -0.013 0.036 -0.002
C4 1.338 1.262 0.659 0.033 -0.115 -0.049
O5 2.142 0.425 1.455 0.527 -2.939 -1.586
O6 -0.690 0.046 1.297 -0.015 -0.015 -0.002
C7 -0.911 0.941 2.377 0.012 0.008 0.006
C8 0.337 -0.601 -0.665 -0.010 0.007 0.001
C9 0.267 -1.932 -0.359 0.033 -0.020 -0.017
C10 0.684 -2.764 -1.437 -0.016 0.022 -0.008
C11 1.062 -2.043 -2.533 -0.012 0.003 0.030
S12 0.916 -0.357 -2.267 0.003 0.001 -0.002
H13 -2.363 2.082 -1.411 -0.004 0.004 -0.012
H14 -1.898 0.376 -1.607 -0.002 -0.002 -0.002
H15 -2.599 0.932 -0.073 -0.001 -0.001 0.002
H16 1.854 1.595 -0.244 -0.006 0.008 -0.016
H17 1.100 2.140 1.254 0.008 -0.013 0.012
H18 2.281 -0.484 0.933 -0.541 3.038 1.647
H19 0.005 1.099 2.945 -0.003 -0.002 0.001
H20 -1.650 0.464 3.014 -0.002 0.006 -0.005
H21 -1.300 1.897 2.024 0.002 -0.003 -0.003
H22 -0.080 -2.284 0.599 -0.003 -0.003 0.003
H23 0.695 -3.842 -1.400 0.006 -0.009 -0.004
H24 1.408 -2.410 -3.484 0.007 -0.003 -0.006